**Electron affinities of radicals (calculated, isolated molecules, 298.15 K, ±0.02 eV)**

radical,anion,electron affinity (eV)
N#C[CH]C=CCN,N#C[CH-]C=CCN,1.758
N#CCC=CC[NH],N#CCC=CC[NH-],1.294
CCC([O])(NC(C)=O)OC,CCC([O-])(NC(C)=O)OC,3.300
CCC(O)([N]C(C)=O)OC,CCC(O)([N-]C(C)=O)OC,3.310
[CH2]C(=O)NC(O)(CC)OC,[CH2-]C(=O)NC(O)(CC)OC,2.201